Arch cut from copper, Cu36, calculated

Root-mean-square spreads of the atoms along three axes (Å): as cut 6.7 × 2.7 × 0.9, relaxed 4.6 × 1.9 × 1.2

Energy released: 14.2 eV, error not measured

As cut (Å):
Cu (-8.99, 0.00, 1.79); Cu (-8.98, 0.01, 5.41); Cu (-9.01, 1.80, 0.02); Cu (-8.98, 1.78, 3.62); Cu (-8.97, 1.79, 7.19); Cu (-7.18, -0.00, -0.00); Cu (-7.16, 0.02, 3.60); Cu (-7.16, -0.02, 7.18); Cu (-7.19, 1.76, 1.78); Cu (-7.18, 1.80, 5.41); Cu (-5.38, -0.06, 5.37); Cu (-5.37, 1.78, 7.25); Cu (-3.60, -0.00, 7.22); Cu (-3.61, 1.83, 5.36); Cu (-1.83, -0.01, 5.41); Cu (-1.81, 1.78, 7.18); Cu (-0.02, -0.02, 7.16); Cu (0.02, 1.81, 5.39); Cu (1.80, -0.01, 5.35); Cu (1.82, 1.80, 7.20); Cu (3.60, 0.02, 7.18); Cu (3.60, 1.81, 5.38); Cu (5.38, -0.02, 5.37); Cu (5.40, 1.79, 7.19); Cu (7.17, -0.01, -0.00); Cu (7.13, 0.03, 3.59); Cu (7.23, -0.01, 7.20); Cu (7.17, 1.80, -1.77); Cu (7.20, 1.81, 1.81); Cu (7.17, 1.80, 5.37); Cu (9.00, -0.03, -1.77); Cu (8.98, -0.01, 1.78); Cu (8.96, -0.02, 5.38); Cu (8.98, 1.81, -0.01); Cu (8.98, 1.80, 3.62); Cu (8.99, 1.77, 7.15)

Relaxed (Å):
Cu (-5.92, -1.12, 3.27); Cu (-6.16, -0.81, 5.72); Cu (-4.93, 1.01, 2.75); Cu (-6.67, 1.05, 4.38); Cu (-6.12, 1.48, 6.77); Cu (-3.40, -0.86, 2.32); Cu (-4.03, -0.59, 4.58); Cu (-4.34, -0.11, 7.10); Cu (-2.67, 1.27, 3.38); Cu (-4.52, 1.93, 5.03); Cu (-2.48, -1.47, 6.32); Cu (-3.68, 2.19, 7.40); Cu (-2.15, 0.25, 8.07); Cu (-2.48, 0.89, 5.76); Cu (-1.58, -0.76, 4.10); Cu (-1.04, 2.20, 7.02); Cu (-0.34, -0.22, 6.34); Cu (-0.45, 1.53, 4.53); Cu (0.84, -0.54, 4.23); Cu (1.23, 1.66, 6.33); Cu (2.14, -0.62, 6.33); Cu (1.99, 1.59, 4.01); Cu (3.26, -0.54, 4.18); Cu (3.58, 1.31, 5.89); Cu (4.57, 1.36, 0.10); Cu (3.75, 1.02, 2.36); Cu (4.66, -0.78, 6.16); Cu (5.80, 3.39, -0.48); Cu (4.95, 3.10, 1.75); Cu (4.17, 2.77, 4.09); Cu (6.95, 1.25, -0.37); Cu (6.16, 0.88, 1.88); Cu (5.38, 0.60, 4.25); Cu (7.34, 2.94, 1.31); Cu (6.56, 2.64, 3.59); Cu (5.82, 2.29, 5.89)

Horse cut from gold, Au68

Root-mean-square spreads of the atoms along three axes (Å): as cut 7.2 × 3.9 × 1.8, relaxed 4.1 × 2.8 × 2.2

Energy released: 33.9 eV, error not measured